**Computed bond lengths and angles (isolated molecules, atoms numbered as in the SMILES, hydrogens last)**

**COc1ccc(CC[C@H](Cl)SC)cc1**

bond: length (Å)
C1-O2: 1.414
O2-C3: 1.360
C3:C4: 1.390
C4:C5: 1.397
C5:C6: 1.389
C6-C7: 1.505
C7-C8: 1.531
C8-C9: 1.518
C9-Cl10: 1.809
C9-S11: 1.788
S11-C12: 1.798
C6:C13: 1.400
C13:C14: 1.383
C14:C3: 1.397

angle: value (degrees)
C1-O2-C3: 116.8
O2-C3-C4: 124.6
O2-C3-C14: 115.7
C4-C3-C14: 119.7
C3-C4-C5: 119.4
C4-C5-C6: 121.7
C5-C6-C7: 121.4
C5-C6-C13: 117.8
C7-C6-C13: 120.7
C6-C7-C8: 112.5
C7-C8-C9: 113.5
C8-C9-Cl10: 110.1
C8-C9-S11: 109.6
Cl10-C9-S11: 111.9

**CP(C)[C@H](Cl)CCC(C)(C)C**

bond: length (Å)
C1-P2: 1.832
P2-C3: 1.831
P2-C4: 1.851
C4-Cl5: 1.808
C4-C6: 1.523
C6-C7: 1.523
C7-C8: 1.535
C8-C9: 1.527
C8-C10: 1.528
C8-C11: 1.527

angle: value (degrees)
C1-P2-C3: 100.0
C1-P2-C4: 101.4
C3-P2-C4: 100.8
P2-C4-Cl5: 114.2
P2-C4-C6: 111.6
Cl5-C4-C6: 109.9
C4-C6-C7: 113.2
C6-C7-C8: 115.9
C7-C8-C9: 111.1
C7-C8-C10: 107.6
C7-C8-C11: 110.8
C9-C8-C10: 108.8
C9-C8-C11: 109.6
C10-C8-C11: 108.9

**CP(C)[C@H](Cl)CCCc1ccccc1**

bond: length (Å)
C1-P2: 1.835
P2-C3: 1.841
P2-C4: 1.855
C4-Cl5: 1.801
C4-C6: 1.518
C6-C7: 1.526
C7-C8: 1.532
C8-C9: 1.507
C9:C10: 1.394
C10:C11: 1.392
C11:C12: 1.389
C12:C13: 1.392
C13:C14: 1.389
C14:C9: 1.397

angle: value (degrees)
C1-P2-C3: 98.4
C1-P2-C4: 98.8
C3-P2-C4: 97.9
P2-C4-Cl5: 107.9
P2-C4-C6: 112.3
Cl5-C4-C6: 110.4
C4-C6-C7: 114.9
C6-C7-C8: 114.0
C7-C8-C9: 113.3
C8-C9-C10: 121.1
C8-C9-C14: 120.7
C10-C9-C14: 118.2
C9-C10-C11: 121.1
C10-C11-C12: 120.0

**CP(C)[C@H](Cl)CCOc1ccccc1**

bond: length (Å)
C1-P2: 1.832
P2-C3: 1.830
P2-C4: 1.850
C4-Cl5: 1.808
C4-C6: 1.522
C6-C7: 1.512
C7-O8: 1.419
O8-C9: 1.362
C9:C10: 1.396
C10:C11: 1.384
C11:C12: 1.394
C12:C13: 1.386
C13:C14: 1.395
C14:C9: 1.391

angle: value (degrees)
C1-P2-C3: 100.0
C1-P2-C4: 101.4
C3-P2-C4: 100.6
P2-C4-Cl5: 114.7
P2-C4-C6: 111.4
Cl5-C4-C6: 109.4
C4-C6-C7: 113.6
C6-C7-O8: 107.0
C7-O8-C9: 117.5
O8-C9-C10: 115.6
O8-C9-C14: 124.3
C10-C9-C14: 120.1
C9-C10-C11: 119.9
C10-C11-C12: 120.5